Relaxed molecules, calculated positions (Å). Atoms in the order of the SMILES, hydrogens last

## CS[C@H](Cl)CCOC(F)(F)F

atom,x (Å),y (Å),z (Å)
C1,-2.340,2.230,-1.620
S2,-1.704,2.121,0.059
C3,-0.860,0.548,-0.053
Cl4,-2.007,-0.819,-0.328
C5,-0.073,0.315,1.226
C6,0.750,-0.950,1.202
O7,1.661,-0.831,0.092
C8,2.503,-1.857,-0.063
F9,1.869,-3.021,-0.234
F10,3.248,-1.627,-1.128
F11,3.314,-2.016,0.990
H12,-3.030,1.413,-1.814
H13,-1.525,2.218,-2.340
H14,-2.869,3.176,-1.692
H15,-0.206,0.541,-0.921
H16,-0.763,0.266,2.069
H17,0.585,1.172,1.375
H18,0.125,-1.829,1.057
H19,1.320,-1.049,2.124

Bonds of each atom but hydrogen, with their lengths:
C1: S2 1.799, H12 1.087, H13 1.088, H14 1.086
S2: C1 1.799, C3 1.789
C3: S2 1.789, Cl4 1.806, C5 1.520, H15 1.087
Cl4: C3 1.806
C5: C3 1.520, C6 1.509, H16 1.090, H17 1.091
C6: C5 1.509, O7 1.441, H18 1.088, H19 1.088
O7: C6 1.441, C8 1.336
C8: O7 1.336, F9 1.336, F10 1.320, F11 1.339
F9: C8 1.336
F10: C8 1.320
F11: C8 1.339

C3 [C@H]: H15, Cl4, C5 anticlockwise seen from S2

## C#CCc1ccnc(-c2cccs2)n1

atom,x (Å),y (Å),z (Å)
C1,5.103,-0.188,0.082
C2,4.012,0.064,-0.362
C3,2.686,0.364,-0.892
C4,1.541,-0.044,0.002
C5,1.707,-0.652,1.238
C6,0.549,-0.962,1.937
N7,-0.670,-0.703,1.473
C8,-0.720,-0.114,0.270
C9,-2.042,0.185,-0.269
C10,-3.261,-0.069,0.310
C11,-4.342,0.361,-0.496
C12,-3.919,0.932,-1.666
S13,-2.217,0.950,-1.798
N14,0.329,0.227,-0.485
H15,6.069,-0.404,0.464
H16,2.549,-0.129,-1.855
H17,2.596,1.435,-1.083
H18,2.688,-0.870,1.630
H19,0.599,-1.438,2.909
H20,-3.350,-0.544,1.273
H21,-5.381,0.256,-0.225
H22,-4.526,1.343,-2.457

Bonds of each atom but hydrogen, with their lengths:
C1: C2 1.205, H15 1.061
C2: C1 1.205, C3 1.459
C3: C2 1.459, C4 1.509, H16 1.090, H17 1.092
C4: C3 1.509, C5 1.387, N14 1.334
C5: C4 1.387, C6 1.388, H18 1.079
C6: C5 1.388, N7 1.330, H19 1.083
N7: C6 1.330, C8 1.340
C8: N7 1.340, C9 1.459, N14 1.337
C9: C8 1.459, C10 1.373, S13 1.719
C10: C9 1.373, C11 1.415, H20 1.077
C11: C10 1.415, C12 1.369, H21 1.079
C12: C11 1.369, S13 1.707, H22 1.078
S13: C9 1.719, C12 1.707
N14: C4 1.334, C8 1.337

## O=C1[C@H](CCl)CC[C@@H]1c1ccncc1

atom,x (Å),y (Å),z (Å)
O1,1.034,0.922,-1.717
C2,0.532,-0.082,-1.284
C3,-0.283,-1.073,-2.120
C4,-1.286,-0.336,-2.982
Cl5,-2.542,0.481,-1.998
C6,-0.862,-2.069,-1.104
C7,-0.726,-1.390,0.269
C8,0.563,-0.566,0.164
C9,0.731,0.524,1.176
C10,-0.107,1.637,1.179
C11,0.074,2.615,2.146
N12,1.015,2.562,3.095
C13,1.816,1.495,3.083
C14,1.715,0.465,2.155
H15,0.411,-1.558,-2.812
H16,-1.813,-1.013,-3.647
H17,-0.789,0.442,-3.555
H18,-0.281,-2.991,-1.120
H19,-1.896,-2.325,-1.326
H20,-0.690,-2.104,1.089
H21,-1.566,-0.718,0.440
H22,1.419,-1.249,0.223
H23,-0.883,1.753,0.433
H24,-0.564,3.488,2.161
H25,2.575,1.462,3.852
H26,2.400,-0.372,2.200

Bonds of each atom but hydrogen, with their lengths:
O1: C2 1.203
C2: O1 1.203, C3 1.531, C8 1.527
C3: C2 1.531, C4 1.514, C6 1.536, H15 1.093
C4: C3 1.514, Cl5 1.793, H16 1.085, H17 1.087
Cl5: C4 1.793
C6: C3 1.536, C7 1.538, H18 1.090, H19 1.088
C7: C6 1.538, C8 1.533, H20 1.088, H21 1.089
C8: C2 1.527, C7 1.533, C9 1.497, H22 1.097
C9: C8 1.497, C10 1.393, C14 1.389
C10: C9 1.393, C11 1.387, H23 1.083
C11: C10 1.387, N12 1.337, H24 1.081
N12: C11 1.337, C13 1.334
C13: N12 1.334, C14 1.390, H25 1.081
C14: C9 1.389, C13 1.390, H26 1.083

C3 [C@H]: H15, C4, C6 anticlockwise seen from C2

## C[Si](C)(C)[C@H]1C=CCC[C@H]1[N+](=O)[O-]

atom,x (Å),y (Å),z (Å)
C1,-0.033,-2.042,2.067
Si2,-0.764,-0.986,0.709
C3,-0.686,-1.916,-0.908
C4,-2.531,-0.583,1.149
C5,0.289,0.614,0.680
C6,1.753,0.272,0.696
C7,2.606,0.537,-0.299
C8,2.202,1.216,-1.575
C9,0.686,1.247,-1.744
C10,0.053,1.648,-0.426
N11,-1.424,1.881,-0.574
O12,-1.955,2.582,0.274
O13,-2.011,1.332,-1.496
H14,0.970,-2.391,1.817
H15,-0.659,-2.922,2.223
H16,0.020,-1.503,3.015
H17,-1.152,-2.895,-0.787
H18,-1.220,-1.386,-1.697
H19,0.344,-2.076,-1.228
H20,-3.050,-0.055,0.351
H21,-2.587,0.028,2.051
H22,-3.076,-1.510,1.343
H23,0.046,1.093,1.636
H24,2.123,-0.220,1.586
H25,3.647,0.265,-0.184
H26,2.651,0.705,-2.428
H27,2.604,2.233,-1.587
H28,0.397,1.949,-2.525
H29,0.321,0.265,-2.036
H30,0.434,2.616,-0.098

Bonds of each atom but hydrogen, with their lengths:
C1: Si2 1.869, H14 1.091, H15 1.091, H16 1.092
Si2: C1 1.869, C3 1.867, C4 1.865, C5 1.916
C3: Si2 1.867, H17 1.091, H18 1.090, H19 1.090
C4: Si2 1.865, H20 1.089, H21 1.091, H22 1.093
C5: Si2 1.916, C6 1.504, C10 1.532, H23 1.097
C6: C5 1.504, C7 1.337, H24 1.082
C7: C6 1.337, C8 1.501, H25 1.082
C8: C7 1.501, C9 1.526, H26 1.091, H27 1.094
C9: C8 1.526, C10 1.516, H28 1.089, H29 1.088
C10: C5 1.532, C9 1.516, N11 1.503, H30 1.091
N11: C10 1.503, O12 1.222, O13 1.223
O12: N11 1.222
O13: N11 1.223

## C#CC[C@H](F)CO

atom,x (Å),y (Å),z (Å)
C1,-0.713,-2.498,1.129
C2,-0.934,-1.527,0.452
C3,-1.177,-0.330,-0.349
C4,-0.235,0.800,0.033
F5,-0.625,1.933,-0.688
C6,1.207,0.525,-0.310
O7,2.043,1.598,0.065
H8,-0.528,-3.360,1.722
H9,-2.202,0.011,-0.204
H10,-1.053,-0.555,-1.409
H11,-0.331,1.052,1.090
H12,1.280,0.318,-1.383
H13,1.546,-0.351,0.236
H14,1.719,2.384,-0.381

Bonds of each atom but hydrogen, with their lengths:
C1: C2 1.204, H8 1.063
C2: C1 1.204, C3 1.461
C3: C2 1.461, C4 1.520, H9 1.090, H10 1.091
C4: C3 1.520, F5 1.398, C6 1.508, H11 1.091
F5: C4 1.398
C6: C4 1.508, O7 1.411, H12 1.095, H13 1.086
O7: C6 1.411, H14 0.960

C4 [C@H]: H11, F5, C6 anticlockwise seen from C3

## NC(=O)/C=C\C(=O)CC(F)(F)F

atom,x (Å),y (Å),z (Å)
N1,-2.758,-1.881,0.341
C2,-1.540,-1.344,0.083
O3,-1.092,-1.243,-1.047
C4,-0.793,-0.865,1.273
C5,0.438,-0.364,1.149
C6,1.210,-0.278,-0.137
O7,2.115,-1.049,-0.341
C8,0.909,0.865,-1.089
C9,1.590,2.135,-0.649
F10,1.305,3.146,-1.475
F11,1.194,2.504,0.582
F12,2.918,2.011,-0.610
H13,-3.275,-2.274,-0.423
H14,-3.074,-2.038,1.279
H15,-1.253,-0.941,2.249
H16,0.980,-0.037,2.028
H17,-0.159,1.056,-1.138
H18,1.283,0.599,-2.074

Bonds of each atom but hydrogen, with their lengths:
N1: C2 1.356, H13 1.003, H14 1.002
C2: N1 1.356, O3 1.220, C4 1.484
O3: C2 1.220
C4: C2 1.484, C5 1.335, H15 1.082
C5: C4 1.335, C6 1.502, H16 1.083
C6: C5 1.502, O7 1.206, C8 1.518
O7: C6 1.206
C8: C6 1.518, C9 1.507, H17 1.086, H18 1.087
C9: C8 1.507, F10 1.336, F11 1.345, F12 1.334
F10: C9 1.336
F11: C9 1.345
F12: C9 1.334

C4=C5 Z: C2 and C6 on the same side